# Electron affinities of radicals, calculated (isolated molecules, 298.15 K, from a machine-learned potential, ±1.8 kJ/mol)

| radical | anion | electron affinity (kJ/mol) |
| --- | --- | --- |
| C1CSCC2[N]CC2C1 | C1CSCC2[N-]CC2C1 | 88.0 |
| C#CCN=CC[S] | C#CCN=CC[S-] | 234.2 |
| [C]#CCN=CCS | [C-]#CCN=CCS | 329.6 |